**Geometry of O[C@H](ONc1cc(Br)ccn1)c1nncc2ncnnc12, C11H8BrN7O2, computed (gas phase, Å, at the energy minimum)**

29
O[C@H](ONc1cc(Br)ccn1)c1nncc2ncnnc12
N 2.292 2.017 -0.660
C -1.547 0.384 1.277
C -2.287 -0.906 -0.609
N -2.279 1.394 0.899
C -1.570 -2.999 -0.879
C -3.038 0.252 -0.956
C 2.969 1.630 -1.742
C 1.800 -0.301 -0.213
C 2.498 -0.655 -1.353
H 3.647 0.048 -3.042
N -3.049 1.336 -0.230
C 3.096 0.309 -2.153
H 3.437 2.420 -2.313
C -0.669 0.611 2.496
H -1.505 2.317 2.498
Br 2.627 -2.476 -1.818
H -1.511 -3.922 -1.437
H -3.643 0.252 -1.853
O -0.997 1.787 3.130
N -0.868 -3.004 0.294
H 1.325 2.373 1.535
N 0.918 1.549 1.110
O 0.700 0.574 2.105
C -1.537 -0.847 0.561
H -0.738 -0.222 3.193
H 1.366 -1.035 0.445
N -0.847 -1.925 1.017
N -2.300 -2.023 -1.366
C 1.709 1.065 0.065

Rotational constants (GHz): 0.360, 0.211, 0.164